**Electron affinities of radicals (computed, isolated molecules, 298.15 K, from a machine-learned potential, ±2 kJ/mol)**

| radical | anion | electron affinity (kJ/mol) |
| --- | --- | --- |
| C=C[C](OC=CO)C(C)=O | C=C[C-](OC=CO)C(C)=O | 192.4 |
| C=CC(OC=C[O])C(C)=O | C=CC(OC=C[O-])C(C)=O | 182.0 |
| [CH2]C(=O)C(C=C)OC=CO | C=CC(OC=CO)C([CH2-])=O | 240.0 |
| [CH2]S(=O)C=COC(C=C)C(F)F | C=CC(OC=CS([CH2-])=O)C(F)F | 200.1 |